## Bond lengths and angles, calculated (gas phase, atoms numbered as in the SMILES, hydrogens last)

### COC[C@H](O)C(=O)CC(C)=O

| bond | length (Å) |
| --- | --- |
| C1-O2 | 1.413 |
| O2-C3 | 1.413 |
| C3-C4 | 1.522 |
| C4-O5 | 1.399 |
| C4-C6 | 1.521 |
| C6=O7 | 1.211 |
| C6-C8 | 1.505 |
| C8-C9 | 1.523 |
| C9-C10 | 1.503 |
| C9=O11 | 1.209 |

| angle | value (degrees) |
| --- | --- |
| C1-O2-C3 | 110.9 |
| O2-C3-C4 | 108.8 |
| C3-C4-O5 | 108.7 |
| C3-C4-C6 | 113.0 |
| O5-C4-C6 | 109.9 |
| C4-C6-O7 | 119.2 |
| C4-C6-C8 | 118.8 |
| O7-C6-C8 | 122.0 |
| C6-C8-C9 | 111.6 |
| C8-C9-C10 | 115.5 |
| C8-C9-O11 | 121.7 |
| C10-C9-O11 | 122.8 |

### COC[C@H](O)C(=O)CC1CC1

| bond | length (Å) |
| --- | --- |
| C1-O2 | 1.411 |
| O2-C3 | 1.409 |
| C3-C4 | 1.527 |
| C4-O5 | 1.402 |
| C4-C6 | 1.525 |
| C6=O7 | 1.216 |
| C6-C8 | 1.505 |
| C8-C9 | 1.512 |
| C9-C10 | 1.501 |
| C10-C11 | 1.504 |
| C11-C9 | 1.503 |

| angle | value (degrees) |
| --- | --- |
| C1-O2-C3 | 111.3 |
| O2-C3-C4 | 110.3 |
| C3-C4-O5 | 107.7 |
| C3-C4-C6 | 112.3 |
| O5-C4-C6 | 109.5 |
| C4-C6-O7 | 118.1 |
| C4-C6-C8 | 119.8 |
| O7-C6-C8 | 122.1 |
| C6-C8-C9 | 111.1 |
| C8-C9-C10 | 118.7 |
| C8-C9-C11 | 119.6 |
| C10-C9-C11 | 60.1 |
| C9-C10-C11 | 60.0 |
| C10-C11-C9 | 59.9 |

### COC[C@H](O)C(=O)CCl

| bond | length (Å) |
| --- | --- |
| C1-O2 | 1.410 |
| O2-C3 | 1.409 |
| C3-C4 | 1.520 |
| C4-O5 | 1.399 |
| C4-C6 | 1.520 |
| C6=O7 | 1.209 |
| C6-C8 | 1.512 |
| C8-Cl9 | 1.781 |

| angle | value (degrees) |
| --- | --- |
| C1-O2-C3 | 111.9 |
| O2-C3-C4 | 108.3 |
| C3-C4-O5 | 111.3 |
| C3-C4-C6 | 109.8 |
| O5-C4-C6 | 109.8 |
| C4-C6-O7 | 120.2 |
| C4-C6-C8 | 119.9 |
| O7-C6-C8 | 119.8 |
| C6-C8-Cl9 | 112.8 |

### COC[C@H](O)C(=O)CF

| bond | length (Å) |
| --- | --- |
| C1-O2 | 1.418 |
| O2-C3 | 1.411 |
| C3-C4 | 1.529 |
| C4-O5 | 1.404 |
| C4-C6 | 1.516 |
| C6=O7 | 1.210 |
| C6-C8 | 1.509 |
| C8-F9 | 1.383 |

| angle | value (degrees) |
| --- | --- |
| C1-O2-C3 | 114.3 |
| O2-C3-C4 | 113.3 |
| C3-C4-O5 | 111.7 |
| C3-C4-C6 | 109.1 |
| O5-C4-C6 | 109.6 |
| C4-C6-O7 | 120.6 |
| C4-C6-C8 | 119.3 |
| O7-C6-C8 | 120.1 |
| C6-C8-F9 | 111.1 |

### COC[C@H](O)C(=O)COC(F)(F)F

| bond | length (Å) |
| --- | --- |
| C1-O2 | 1.413 |
| O2-C3 | 1.407 |
| C3-C4 | 1.528 |
| C4-O5 | 1.400 |
| C4-C6 | 1.521 |
| C6=O7 | 1.208 |
| C6-C8 | 1.513 |
| C8-O9 | 1.421 |
| O9-C10 | 1.340 |
| C10-F11 | 1.338 |
| C10-F12 | 1.340 |
| C10-F13 | 1.316 |

| angle | value (degrees) |
| --- | --- |
| C1-O2-C3 | 111.5 |
| O2-C3-C4 | 109.5 |
| C3-C4-O5 | 108.7 |
| C3-C4-C6 | 110.7 |
| O5-C4-C6 | 109.6 |
| C4-C6-O7 | 119.8 |
| C4-C6-C8 | 117.3 |
| O7-C6-C8 | 122.9 |
| C6-C8-O9 | 111.9 |
| C8-O9-C10 | 114.3 |
| O9-C10-F11 | 112.7 |
| O9-C10-F12 | 112.1 |
| O9-C10-F13 | 108.5 |
| F11-C10-F12 | 106.2 |

### COC[C@H](O)C(=O)C[S@](C)=O

| bond | length (Å) |
| --- | --- |
| C1-O2 | 1.418 |
| O2-C3 | 1.413 |
| C3-C4 | 1.521 |
| C4-O5 | 1.404 |
| C4-C6 | 1.525 |
| C6=O7 | 1.211 |
| C6-C8 | 1.513 |
| C8-S9 | 1.818 |
| S9-C10 | 1.789 |
| S9=O11 | 1.494 |

| angle | value (degrees) |
| --- | --- |
| C1-O2-C3 | 113.7 |
| O2-C3-C4 | 111.8 |
| C3-C4-O5 | 108.9 |
| C3-C4-C6 | 107.7 |
| O5-C4-C6 | 113.2 |
| C4-C6-O7 | 121.0 |
| C4-C6-C8 | 118.0 |
| O7-C6-C8 | 121.1 |
| C6-C8-S9 | 111.1 |
| C8-S9-C10 | 98.2 |
| C8-S9-O11 | 106.7 |
| C10-S9-O11 | 106.0 |